Proton affinities, computed (isolated molecules, 298.15 K, from a machine-learned potential, ±0.5 kcal/mol):

N=CC[N+](=O)[O-]

{"ion_formed": "[NH2+]=CC[N+](=O)[O-]", "atom": "N", "proton_affinity_kcal_per_mol": 205.7}

CC(C)c1ccc(S)[nH]1

{"ion_formed": "CC(C)c1ccc([SH2+])[nH]1", "atom": "S", "proton_affinity_kcal_per_mol": 189.8}

COc1ccc(OC)cc1

{"ion_formed": "COc1ccc([OH+]C)cc1", "atom": "O", "proton_affinity_kcal_per_mol": 191.4}

O=C(Cc1ccc(C(F)(F)F)cc1)NO

{"ion_formed": "ONC(=[OH+])Cc1ccc(C(F)(F)F)cc1", "atom": "O", "proton_affinity_kcal_per_mol": 204.2}

FCCC#CC1CO1

{"ion_formed": "FCCC#CC1C[OH+]1", "atom": "O", "proton_affinity_kcal_per_mol": 191.7}

CC(=O)c1cc([N+](=O)[O-])no1

{"ion_formed": "CC(=O)c1cc([N+](=O)[O-])[nH+]o1", "atom": "N", "proton_affinity_kcal_per_mol": 185.1}

O=C(O)C(COC(F)(F)F)=NO

{"ion_formed": "O=C(O)C(COC(F)(F)F)=[NH+]O", "atom": "N", "proton_affinity_kcal_per_mol": 198.9}
{"ion_formed": "ON=C(COC(F)(F)F)C(O)=[OH+]", "atom": "O", "proton_affinity_kcal_per_mol": 194.4}
{"ion_formed": "O=C([OH2+])C(COC(F)(F)F)=NO", "atom": "O", "proton_affinity_kcal_per_mol": 170.3}

O=CCC(=O)C(=O)Cc1ccc([N+](=O)[O-])cc1

{"ion_formed": "O=CCC(=O)C(=[OH+])Cc1ccc([N+](=O)[O-])cc1", "atom": "O", "proton_affinity_kcal_per_mol": 193.7}
{"ion_formed": "O=C(CC=[OH+])C(=O)Cc1ccc([N+](=O)[O-])cc1", "atom": "O", "proton_affinity_kcal_per_mol": 190.0}
{"ion_formed": "O=CCC(=[OH+])C(=O)Cc1ccc([N+](=O)[O-])cc1", "atom": "O", "proton_affinity_kcal_per_mol": 189.8}